Reaction enthalpies from bond strengths, computed (gas phase, 298.15 K, bond dissociation enthalpies in kcal/mol, machine-learned potential, ±0.5 kcal/mol)

CP(C)c1cnns1 + hydrogen chloride (Cl) → CP(CCl)c1cnns1 + hydrogen ([H][H]); broken C-H in CP(C)c1cnns1 97.9, Cl-H in hydrogen chloride (Cl) 103.0; formed C-Cl in CP(CCl)c1cnns1 78.3, H-H in hydrogen ([H][H]) 104.1; ΔH 200.9 - 182.4 = 18.5 kcal/mol